Enthalpies of isomers of C3H6N2O2 (calculated, gas phase, 298.15 K, machine-learned potential, ±0.17 kcal/mol)

{"isomer": "NC(=O)C/C=N/O", "enthalpy_above_the_lowest_of_these_kcal_per_mol": 1.0}
{"isomer": "NC(=O)C/C=N\\O", "enthalpy_above_the_lowest_of_these_kcal_per_mol": 0.0}